Conformers, calculated (isolated molecules, atoms numbered as in the SMILES, hydrogens last, ±0.1 kcal/mol)

CC(=O)O/C(=C\c1ccccc1)C1CC1

| conformer | shape | ΔE (kcal/mol) |
| --- | --- | --- |
| 1 | C1-C2-O4-C5 -173°; C2-O4-C5-C6 76°; C5-C6-C7-C8 40°; O4-C5-C13-C14 39° | 0.00 |
| 2 | C1-C2-O4-C5 -178°; C2-O4-C5-C6 86°; C5-C6-C7-C8 -149°; O4-C5-C13-C14 87° | 0.38 |
| 3 | C1-C2-O4-C5 179°; C2-O4-C5-C6 -109°; C5-C6-C7-C8 157°; O4-C5-C13-C14 149° | 0.46 |
| 4 | C1-C2-O4-C5 176°; C2-O4-C5-C6 103°; C5-C6-C7-C8 137°; O4-C5-C13-C14 90° | 0.82 |

CC(=O)O/C=C(/C(F)F)C1CC1

| conformer | shape | ΔE (kcal/mol) |
| --- | --- | --- |
| 1 | C1-C2-O4-C5 179°; C2-O4-C5-C6 176°; C5-C6-C7-F8 122°; C5-C6-C10-C11 36° | 0.00 |
| 2 | C1-C2-O4-C5 179°; C2-O4-C5-C6 179°; C5-C6-C7-F8 119°; C5-C6-C10-C11 -112° | 0.24 |
| 3 | C1-C2-O4-C5 -176°; C2-O4-C5-C6 -174°; C5-C6-C7-F8 118°; C5-C6-C10-C11 114° | 0.88 |
| 4 | C1-C2-O4-C5 -178°; C2-O4-C5-C6 -176°; C5-C6-C7-F8 120°; C5-C6-C10-C11 37° | 1.54 |

CC(=O)O/C=C(\C(F)F)C1CC1

| conformer | shape | ΔE (kcal/mol) |
| --- | --- | --- |
| 1 | C1-C2-O4-C5 179°; C2-O4-C5-C6 179°; C5-C6-C7-F8 126°; C5-C6-C10-C11 26° | 0.00 |
| 2 | C1-C2-O4-C5 178°; C2-O4-C5-C6 174°; C5-C6-C7-F8 112°; C5-C6-C10-C11 32° | 2.93 |
| 3 | C1-C2-O4-C5 -174°; C2-O4-C5-C6 55°; C5-C6-C7-F8 34°; C5-C6-C10-C11 99° | 3.70 |